# Conformers, calculated (isolated molecules, atoms numbered as in the SMILES, hydrogens last, ±0.1 kcal/mol)

## C#Cc1ncccc1NC(C)=O

conformer	shape	ΔE (kcal/mol)
1	C7-C8-N9-C10 1°; C8-N9-C10-C11 178°	0.00
2	C7-C8-N9-C10 42°; C8-N9-C10-C11 -4°	4.63
3	C7-C8-N9-C10 108°; C8-N9-C10-C11 -14°	6.03

## C=C(C)c1cccnc1-c1ccc(OC)cc1

conformer	shape	ΔE (kcal/mol)
1	C1-C2-C4-C5 58°; N8-C9-C10-C11 38°; C12-C13-O14-C15 179°	0.00
2	C1-C2-C4-C5 -57°; N8-C9-C10-C11 -40°; C12-C13-O14-C15 -1°	0.01
3	C1-C2-C4-C5 -50°; N8-C9-C10-C11 -39°; C12-C13-O14-C15 179°	1.30
4	C1-C2-C4-C5 120°; N8-C9-C10-C11 -40°; C12-C13-O14-C15 0°	1.50